Computed reaction enthalpies from bond strengths (isolated molecules, 298.15 K, bond dissociation enthalpies in kcal/mol, ±0.5 kcal/mol)

C#CCOCOC(C)=O + CCl (chloromethane) → COC(C)=O (methyl acetate) + C#CCOCCl: ΔH 1.9 kcal/mol
  broken: O-C in C#CCOCOC(C)=O 89.6, C-Cl in CCl (chloromethane) 83.6
  formed: O-C in COC(C)=O (methyl acetate) 87.2, C-Cl in C#CCOCCl 84.1